Computed isomers of C5H9NS (isolated molecules, 298.15 K, ±0.007 eV)

isomer: ΔH relative to the lowest isomer listed (eV)
C=CC/N=C/SC: 0.000
C=CC/N=C\SC: 0.074